Bond lengths and angles, computed (gas phase, atoms numbered as in the SMILES, hydrogens last)

**COc1c(Cl)cc2cnc(N(C)[C@@H]3COCS3)c(S)c2c1C(=O)O**

{"bond": "C1-O2", "length_angstrom": 1.433}
{"bond": "O2-C3", "length_angstrom": 1.359}
{"bond": "C3:C4", "length_angstrom": 1.420}
{"bond": "C4-Cl5", "length_angstrom": 1.723}
{"bond": "C4:C6", "length_angstrom": 1.363}
{"bond": "C6:C7", "length_angstrom": 1.412}
{"bond": "C7:C8", "length_angstrom": 1.409}
{"bond": "C8:N9", "length_angstrom": 1.310}
{"bond": "N9:C10", "length_angstrom": 1.352}
{"bond": "C10-N11", "length_angstrom": 1.410}
{"bond": "N11-C12", "length_angstrom": 1.459}
{"bond": "N11-C13", "length_angstrom": 1.463}
{"bond": "C13-C14", "length_angstrom": 1.534}
{"bond": "C14-O15", "length_angstrom": 1.414}
{"bond": "O15-C16", "length_angstrom": 1.398}
{"bond": "C16-S17", "length_angstrom": 1.837}
{"bond": "C10:C18", "length_angstrom": 1.397}
{"bond": "C18-S19", "length_angstrom": 1.763}
{"bond": "C18:C20", "length_angstrom": 1.425}
{"bond": "C20:C21", "length_angstrom": 1.428}
{"bond": "C21-C22", "length_angstrom": 1.497}
{"bond": "C22=O23", "length_angstrom": 1.202}
{"bond": "C22-O24", "length_angstrom": 1.343}
{"bond": "C21:C3", "length_angstrom": 1.379}
{"bond": "C20:C7", "length_angstrom": 1.419}
{"bond": "S17-C13", "length_angstrom": 1.819}

{"angle": "C1-O2-C3", "value_degrees": 114.0}
{"angle": "O2-C3-C4", "value_degrees": 120.1}
{"angle": "O2-C3-C21", "value_degrees": 119.2}
{"angle": "C4-C3-C21", "value_degrees": 120.5}
{"angle": "C3-C4-Cl5", "value_degrees": 119.5}
{"angle": "C3-C4-C6", "value_degrees": 120.1}
{"angle": "Cl5-C4-C6", "value_degrees": 120.4}
{"angle": "C4-C6-C7", "value_degrees": 120.1}
{"angle": "C6-C7-C8", "value_degrees": 119.9}
{"angle": "C6-C7-C20", "value_degrees": 121.3}
{"angle": "C8-C7-C20", "value_degrees": 118.8}
{"angle": "C7-C8-N9", "value_degrees": 123.7}
{"angle": "C8-N9-C10", "value_degrees": 118.4}
{"angle": "N9-C10-N11", "value_degrees": 116.5}

**C#C/C=C/C=N/CCO**

{"bond": "C1#C2", "length_angstrom": 1.208}
{"bond": "C2-C3", "length_angstrom": 1.421}
{"bond": "C3=C4", "length_angstrom": 1.345}
{"bond": "C4-C5", "length_angstrom": 1.452}
{"bond": "C5=N6", "length_angstrom": 1.274}
{"bond": "N6-C7", "length_angstrom": 1.451}
{"bond": "C7-C8", "length_angstrom": 1.518}
{"bond": "C8-O9", "length_angstrom": 1.411}

{"angle": "C1-C2-C3", "value_degrees": 178.7}
{"angle": "C2-C3-C4", "value_degrees": 123.6}
{"angle": "C3-C4-C5", "value_degrees": 121.4}
{"angle": "C4-C5-N6", "value_degrees": 121.3}
{"angle": "C5-N6-C7", "value_degrees": 117.7}
{"angle": "N6-C7-C8", "value_degrees": 108.4}
{"angle": "C7-C8-O9", "value_degrees": 111.0}

**C#C/C=C/C=N\CCO**

{"bond": "C1#C2", "length_angstrom": 1.208}
{"bond": "C2-C3", "length_angstrom": 1.420}
{"bond": "C3=C4", "length_angstrom": 1.346}
{"bond": "C4-C5", "length_angstrom": 1.459}
{"bond": "C5=N6", "length_angstrom": 1.276}
{"bond": "N6-C7", "length_angstrom": 1.459}
{"bond": "C7-C8", "length_angstrom": 1.516}
{"bond": "C8-O9", "length_angstrom": 1.411}

{"angle": "C1-C2-C3", "value_degrees": 178.6}
{"angle": "C2-C3-C4", "value_degrees": 123.7}
{"angle": "C3-C4-C5", "value_degrees": 120.4}
{"angle": "C4-C5-N6", "value_degrees": 127.7}
{"angle": "C5-N6-C7", "value_degrees": 119.7}
{"angle": "N6-C7-C8", "value_degrees": 107.6}
{"angle": "C7-C8-O9", "value_degrees": 110.8}

**C#C/C=C\C=N/CCO**

{"bond": "C1#C2", "length_angstrom": 1.208}
{"bond": "C2-C3", "length_angstrom": 1.423}
{"bond": "C3=C4", "length_angstrom": 1.348}
{"bond": "C4-C5", "length_angstrom": 1.459}
{"bond": "C5=N6", "length_angstrom": 1.277}
{"bond": "N6-C7", "length_angstrom": 1.459}
{"bond": "C7-C8", "length_angstrom": 1.516}
{"bond": "C8-O9", "length_angstrom": 1.411}

{"angle": "C1-C2-C3", "value_degrees": 178.0}
{"angle": "C2-C3-C4", "value_degrees": 124.5}
{"angle": "C3-C4-C5", "value_degrees": 122.8}
{"angle": "C4-C5-N6", "value_degrees": 127.0}
{"angle": "C5-N6-C7", "value_degrees": 119.8}
{"angle": "N6-C7-C8", "value_degrees": 107.6}
{"angle": "C7-C8-O9", "value_degrees": 110.8}

**CCOc1[nH]c(NC(C)=O)nc1C(=O)O**

{"bond": "C1-C2", "length_angstrom": 1.509}
{"bond": "C2-O3", "length_angstrom": 1.446}
{"bond": "O3-C4", "length_angstrom": 1.328}
{"bond": "C4:N5", "length_angstrom": 1.372}
{"bond": "N5:C6", "length_angstrom": 1.355}
{"bond": "C6-N7", "length_angstrom": 1.386}
{"bond": "N7-C8", "length_angstrom": 1.368}
{"bond": "C8-C9", "length_angstrom": 1.504}
{"bond": "C8=O10", "length_angstrom": 1.219}
{"bond": "C6:N11", "length_angstrom": 1.297}
{"bond": "N11:C12", "length_angstrom": 1.400}
{"bond": "C12-C13", "length_angstrom": 1.468}
{"bond": "C13=O14", "length_angstrom": 1.206}
{"bond": "C13-O15", "length_angstrom": 1.344}
{"bond": "C12:C4", "length_angstrom": 1.381}

{"angle": "C1-C2-O3", "value_degrees": 111.6}
{"angle": "C2-O3-C4", "value_degrees": 119.3}
{"angle": "O3-C4-N5", "value_degrees": 115.3}
{"angle": "O3-C4-C12", "value_degrees": 139.0}
{"angle": "N5-C4-C12", "value_degrees": 105.7}
{"angle": "C4-N5-C6", "value_degrees": 107.2}
{"angle": "N5-C6-N7", "value_degrees": 123.1}
{"angle": "N5-C6-N11", "value_degrees": 112.8}
{"angle": "N7-C6-N11", "value_degrees": 124.2}
{"angle": "C6-N7-C8", "value_degrees": 125.0}
{"angle": "N7-C8-C9", "value_degrees": 115.3}
{"angle": "N7-C8-O10", "value_degrees": 122.1}
{"angle": "C9-C8-O10", "value_degrees": 122.6}
{"angle": "C6-N11-C12", "value_degrees": 105.3}

**N[C@@H](O)Cc1ccc([N+](=O)[O-])cc1**

{"bond": "N1-C2", "length_angstrom": 1.438}
{"bond": "C2-O3", "length_angstrom": 1.423}
{"bond": "C2-C4", "length_angstrom": 1.533}
{"bond": "C4-C5", "length_angstrom": 1.501}
{"bond": "C5:C6", "length_angstrom": 1.398}
{"bond": "C6:C7", "length_angstrom": 1.388}
{"bond": "C7:C8", "length_angstrom": 1.385}
{"bond": "C8-N9", "length_angstrom": 1.468}
{"bond": "N9=O10", "length_angstrom": 1.222}
{"bond": "N9-O11", "length_angstrom": 1.222}
{"bond": "C8:C12", "length_angstrom": 1.386}
{"bond": "C12:C13", "length_angstrom": 1.388}
{"bond": "C13:C5", "length_angstrom": 1.398}

{"angle": "N1-C2-O3", "value_degrees": 114.6}
{"angle": "N1-C2-C4", "value_degrees": 110.4}
{"angle": "O3-C2-C4", "value_degrees": 111.2}
{"angle": "C2-C4-C5", "value_degrees": 112.4}
{"angle": "C4-C5-C6", "value_degrees": 120.4}
{"angle": "C4-C5-C13", "value_degrees": 120.8}
{"angle": "C6-C5-C13", "value_degrees": 118.7}
{"angle": "C5-C6-C7", "value_degrees": 121.1}
{"angle": "C6-C7-C8", "value_degrees": 118.4}
{"angle": "C7-C8-N9", "value_degrees": 118.8}
{"angle": "C7-C8-C12", "value_degrees": 122.2}
{"angle": "N9-C8-C12", "value_degrees": 118.9}
{"angle": "C8-N9-O10", "value_degrees": 117.6}
{"angle": "C8-N9-O11", "value_degrees": 117.6}